Calculated geometry (gas phase, Å, at the energy minimum)

20
C6H8F2N3P
C -1.69 2.74 0.75
N -0.11 0.97 0.24
F -2.05 2.87 -0.54
H 2.27 -0.40 -2.73
F -0.73 3.66 1.01
H 0.39 -2.65 -1.24
C 1.50 -0.07 -2.04
C 0.33 -0.27 0.49
H -1.67 -1.22 2.84
C -1.22 -0.59 2.09
C -1.14 1.35 0.99
H 2.12 -3.05 -1.31
H -2.55 2.93 1.39
H 1.57 1.01 -1.94
P 1.82 -0.84 -0.41
N -1.75 0.63 1.92
H 0.52 -0.33 -2.43
C 1.34 -2.58 -0.71
H 1.26 -3.09 0.24
N -0.19 -1.09 1.41

Structure: CP(C)c1ncnc(C(F)F)n1

33
C9H12N7O3PS
N 1.32 -0.52 2.49
H -1.26 3.68 -2.10
C 3.44 0.55 2.14
H 1.03 0.54 -3.56
H -1.68 2.44 -3.29
N -3.32 0.02 0.86
C -2.28 -0.69 0.43
N 0.32 -1.34 2.13
H -4.14 1.90 0.73
C 0.24 0.27 -2.86
N 1.53 -2.01 0.18
C 2.39 -0.43 1.72
H 3.39 -1.18 -0.06
H 3.53 1.32 1.36
C -0.86 2.90 -2.73
C 2.50 -1.21 0.56
C -1.40 1.01 -0.74
H 2.29 0.85 3.65
O -0.85 -3.22 -0.87
N -2.40 1.83 -0.38
P 0.01 1.67 -1.69
H 0.54 -0.61 -2.30
H -0.14 3.33 -3.43
C -3.31 1.27 0.41
O -1.08 -4.07 1.45
C 0.47 -2.00 1.00
O 3.17 1.14 3.38
S -0.94 -3.00 0.53
N -2.21 -2.00 0.86
N -1.29 -0.26 -0.35
H -2.75 -2.25 1.67
H 4.40 0.03 2.19
H -0.67 0.05 -3.41

Structure: CP(C)c1ncnc(NS(=O)(=O)c2ncc(CO)nn2)n1